Electron affinities of radicals (computed, isolated molecules, 298.15 K, from a machine-learned potential, ±0.02 eV)

radical,anion,electron affinity (eV)
CCC(C)([NH])O,CCC(C)([NH-])O,1.429
CCC(C)(N)[O],CCC(C)(N)[O-],2.102
[CH2]C(=O)OC1CCN(C(=O)O)C1,[CH2-]C(=O)OC1CCN(C(=O)O)C1,2.091
CC(=O)OC1CCN(C([O])=O)C1,CC(=O)OC1CCN(C(=O)[O-])C1,3.400